**Computed conformers (isolated molecules, atoms numbered as in the SMILES, hydrogens last, from a machine-learned potential, ±0.4 kJ/mol)**

O=C(O)[C@@H](NO)B(O)O:

conformer	shape	relative energy (kJ/mol)
1	O1-C2-O3-H10 0°; O1-C2-C4-N5 -171°; C2-C4-N5-O6 -80°; C4-N5-O6-H13 111°; C2-C4-B7-O8 28°; hydrogen bond O8-H···O1 1.95 Å	0.00
2	O1-C2-O3-H10 -2°; O1-C2-C4-N5 -30°; C2-C4-N5-O6 -70°; C4-N5-O6-H13 -126°; C2-C4-B7-O8 -144°	5.41
3	O1-C2-O3-H10 0°; O1-C2-C4-N5 170°; C2-C4-N5-O6 -65°; C4-N5-O6-H13 109°; C2-C4-B7-O8 56°; hydrogen bond O8-H···O1 2.29 Å	17.76
4	O1-C2-O3-H10 -2°; O1-C2-C4-N5 -14°; C2-C4-N5-O6 -69°; C4-N5-O6-H13 104°; C2-C4-B7-O8 12°	30.07
5	O1-C2-O3-H10 0°; O1-C2-C4-N5 153°; C2-C4-N5-O6 86°; C4-N5-O6-H13 -97°; C2-C4-B7-O8 -5°	34.02

C=C[C@@H](CO)C[C@@H](C=C)[N+](=O)[O-]:

conformer	shape	relative energy (kJ/mol)
1	C1-C2-C3-C4 106°; C2-C3-C4-O5 -64°; C3-C4-O5-H19 53°; C2-C3-C6-C7 62°; C3-C6-C7-C8 67°	0.00
2	C1-C2-C3-C4 118°; C2-C3-C4-O5 63°; C3-C4-O5-H19 -178°; C2-C3-C6-C7 64°; C3-C6-C7-C8 66°	4.09
3	C1-C2-C3-C4 116°; C2-C3-C4-O5 -177°; C3-C4-O5-H19 179°; C2-C3-C6-C7 71°; C3-C6-C7-C8 173°	5.35
4	C1-C2-C3-C4 119°; C2-C3-C4-O5 -63°; C3-C4-O5-H19 178°; C2-C3-C6-C7 63°; C3-C6-C7-C8 67°	7.56
5	C1-C2-C3-C4 118°; C2-C3-C4-O5 -178°; C3-C4-O5-H19 176°; C2-C3-C6-C7 66°; C3-C6-C7-C8 168°	9.31

CC(=O)C[C@@H]1NC(=O)[C@@H]1c1ccccc1:

conformer	shape	relative energy (kJ/mol)
1	C1-C2-C4-C5 -151°; C2-C4-C5-N6 173°; C7-C9-C10-C11 166°	0.00
2	C1-C2-C4-C5 -173°; C2-C4-C5-N6 -66°; C7-C9-C10-C11 -3°	0.45
3	C1-C2-C4-C5 -180°; C2-C4-C5-N6 -65°; C7-C9-C10-C11 175°	0.47

CC(=O)C[C@@H]1NC(=O)[C@H]1c1ccccc1:

conformer	shape	relative energy (kJ/mol)
1	C1-C2-C4-C5 180°; C2-C4-C5-N6 -65°; C7-C9-C10-C11 32°	0.00
2	C1-C2-C4-C5 -178°; C2-C4-C5-N6 -65°; C7-C9-C10-C11 141°	0.49
3	C1-C2-C4-C5 178°; C2-C4-C5-N6 -65°; C7-C9-C10-C11 138°	0.68
4	C1-C2-C4-C5 -166°; C2-C4-C5-N6 177°; C7-C9-C10-C11 140°	5.37

C#CC/C=C/OC[SiH3]:

conformer	shape	relative energy (kJ/mol)
1	C2-C3-C4-C5 0°; C4-C5-O6-C7 0°; C5-O6-C7-Si8 180°	0.00
2	C2-C3-C4-C5 -1°; C4-C5-O6-C7 1°; C5-O6-C7-Si8 81°	6.32
3	C2-C3-C4-C5 120°; C4-C5-O6-C7 2°; C5-O6-C7-Si8 80°	6.80
4	C2-C3-C4-C5 1°; C4-C5-O6-C7 170°; C5-O6-C7-Si8 -180°	7.25
5	C2-C3-C4-C5 122°; C4-C5-O6-C7 161°; C5-O6-C7-Si8 179°	10.07

C#CC/C=C\OC[SiH3]:

conformer	shape	relative energy (kJ/mol)
1	C2-C3-C4-C5 -132°; C4-C5-O6-C7 163°; C5-O6-C7-Si8 179°	0.00
2	C2-C3-C4-C5 -129°; C4-C5-O6-C7 -169°; C5-O6-C7-Si8 -177°	0.56
3	C2-C3-C4-C5 -130°; C4-C5-O6-C7 160°; C5-O6-C7-Si8 -78°	3.54
4	C2-C3-C4-C5 -126°; C4-C5-O6-C7 -170°; C5-O6-C7-Si8 78°	4.28